**Bond strengths, computed (isolated molecules, 298.15 K, some bonds left out, ±0.02 eV)**

**CSCC=CC(=O)CS**

bond,radicals formed,bond dissociation enthalpy (eV)
C-S,C[S] + [CH2]C=CC(=O)CS,2.454
C-S,[CH2]C(=O)C=CCSC + [SH],2.980
C-S,[CH3] + O=C(C=CC[S])CS,3.268
C-C,CSCC=C[C]=O + [CH2]S,3.327
C-H,CS[CH]C=CC(=O)CS + [H],3.402
C-H,CSCC=CC(=O)[CH]S + [H],3.538
S-H,CSCC=CC(=O)C[S] + [H],3.797
C-H,[CH2]SCC=CC(=O)CS + [H],4.093
C-C,[CH2]SC + [CH]=CC(=O)CS,4.116
C-C,[CH]=CCSC + O=[C]CS,4.216
C-H,CSC[C]=CC(=O)CS + [H],4.708
C-H,CSCC=[C]C(=O)CS + [H],4.752

**C#CC1CCCC(CO)N1**

bond,radicals formed,bond dissociation enthalpy (eV)
C-H,C#C[C]1CCCC(CO)N1 + [H],3.540
C-C,C#CC1CCC[CH]N1 + [CH2]O,3.572
C-H,C#CC1CCC[C](CO)N1 + [H],3.977
C-H,C#CC1CCCC([CH]O)N1 + [H],4.084
N-H,C#CC1CCCC(CO)[N]1 + [H],4.174
C-O,C#CC1CCCC([CH2])N1 + [OH],4.179
C-H,C#CC1C[CH]CC(CO)N1 + [H],4.319
C-H,C#CC1CC[CH]C(CO)N1 + [H],4.372
C-H,C#CC1[CH]CCC(CO)N1 + [H],4.394
O-H,C#CC1CCCC(C[O])N1 + [H],4.596
C-C,[C]#C + OCC1CCC[CH]N1,5.095
C-H,[C]#CC1CCCC(CO)N1 + [H],5.741

**C#CCC(=O)CC=C**

bond,radicals formed,bond dissociation enthalpy (eV)
C-C,C#CC[C]=O + [CH2]C=C,3.037
C-C,C#C[CH2] + C=CC[C]=O,3.097
C-H,C#CCC(=O)[CH]C=C + [H],3.481
C-H,C#C[CH]C(=O)CC=C + [H],3.648
C-C,C#CCC([CH2])=O + [CH]=C,4.070
C-H,C#CCC(=O)C[C]=C + [H],4.699
C-H,[CH]=CCC(=O)CC#C + [H],4.845
C-C,[C]#C + [CH2]C(=O)CC=C,5.120
C-H,[C]#CCC(=O)CC=C + [H],5.793

**CCNC(=O)C(N)N**

bond,radicals formed,bond dissociation enthalpy (eV)
C-N,CCNC(=O)[CH]N + [NH2],3.413
C-H,CCNC(=O)[C](N)N + [H],3.569
C-C,[CH3] + [CH2]NC(=O)C(N)N,3.606
C-C,CCN[C]=O + N[CH]N,3.620
C-H,C[CH]NC(=O)C(N)N + [H],4.012
C-N,[CH2]C + [NH]C(=O)C(N)N,4.306
C-N,CC[NH] + NC(N)[C]=O,4.334
N-H,CCNC(=O)C([NH])N + [H],4.357
C-H,[CH2]CNC(=O)C(N)N + [H],4.437
N-H,CC[N]C(=O)C(N)N + [H],4.792

**FC(F)(F)C1CCCC(Br)C1**

bond,radicals formed,bond dissociation enthalpy (eV)
C-Br,FC(F)(F)C1C[CH]CCC1 + [Br],3.106
C-H,FC(F)(F)C1[CH]C(Br)CCC1 + [H],4.222
C-H,FC(F)(F)C1CCC[C](Br)C1 + [H],4.242
C-H,FC(F)(F)C1C[CH]CC(Br)C1 + [H],4.322
C-H,FC(F)(F)C1[CH]CCC(Br)C1 + [H],4.334
C-H,FC(F)(F)[C]1CCCC(Br)C1 + [H],4.342
C-C,F[C](F)F + BrC1C[CH]CCC1,4.348
C-F,[F] + F[C](F)C1CCCC(Br)C1,5.547

**C#CCCC(=NO)[N+](=O)[O-]**

bond,radicals formed,bond dissociation enthalpy (eV)
C-N,C#CCC[C]=NO + O=[N+][O-],2.581
N-O,C#CCCC(=[N])[N+](=O)[O-] + [OH],2.777
C-C,C#C[CH2] + [CH2]C(=NO)[N+](=O)[O-],2.823
O-H,C#CCCC(=N[O])[N+](=O)[O-] + [H],3.633
C-H,C#CC[CH]C(=NO)[N+](=O)[O-] + [H],3.848
C-H,C#C[CH]CC(=NO)[N+](=O)[O-] + [H],3.896
C-C,C#CC[CH2] + O=[N+]([O-])[C]=NO,4.561
C-C,[C]#C + [CH2]CC(=NO)[N+](=O)[O-],5.428
C-H,[C]#CCCC(=NO)[N+](=O)[O-] + [H],5.792

**CC#CC=CN(C)CC(=O)OC**

bond,radicals formed,bond dissociation enthalpy (eV)
C-N,CC#CC=C[N]C + [CH2]C(=O)OC,2.614
C-N,CC#CC=C[N]CC(=O)OC + [CH3],2.861
C-H,CC#CC=CN(C)[CH]C(=O)OC + [H],3.540
C-C,[CH2]N(C)C=CC#CC + CO[C]=O,3.604
C-H,[CH2]C#CC=CN(C)CC(=O)OC + [H],3.701
C-H,[CH2]N(C=CC#CC)CC(=O)OC + [H],3.989
C-H,[CH2]OC(=O)CN(C)C=CC#CC + [H],4.315
C-O,CC#CC=CN(C)C[C]=O + C[O],4.320
C-N,[CH]=CC#CC + C[N]CC(=O)OC,4.382
C-H,CC#C[C]=CN(C)CC(=O)OC + [H],4.434
C-H,CC#CC=[C]N(C)CC(=O)OC + [H],4.605
C-C,[CH3] + [C]#CC=CN(C)CC(=O)OC,4.722
C-C,[C]#CC + [CH]=CN(C)CC(=O)OC,6.083

**C=CCCCCC(F)(F)F**

bond,radicals formed,bond dissociation enthalpy (eV)
C-C,[CH2]C=C + [CH2]CCC(F)(F)F,3.246
C-H,C=C[CH]CCCC(F)(F)F + [H],3.715
C-C,[CH2]CC=C + [CH2]CC(F)(F)F,3.916
C-C,[CH2]CCC=C + [CH2]C(F)(F)F,4.040
C-H,C=CCC[CH]CC(F)(F)F + [H],4.318
C-H,C=CC[CH]CCC(F)(F)F + [H],4.318
C-C,[CH]=C + [CH2]CCCC(F)(F)F,4.346
C-C,[CH2]CCCC=C + F[C](F)F,4.416
C-H,C=CCCC[CH]C(F)(F)F + [H],4.421
C-H,C=[C]CCCCC(F)(F)F + [H],4.673
C-H,[CH]=CCCCCC(F)(F)F + [H],4.822
C-F,C=CCCCC[C](F)F + [F],5.548